Calculated reaction thermochemistry (gas phase, 298.15 K, ±1.8 to 5 kJ/mol):

reaction	type	ΔH (kJ/mol)
CCOc1cc(C(C)C)ccc1N(C)c1ccccc1 + ClCl (chlorine) = CCOc1cc(C(C)C)cc(Cl)c1N(C)c1ccccc1 + Cl (hydrogen chloride)	chlorination of the aromatic ring	-123
CCOc1cc(C(C)C)ccc1N(C)c1ccccc1 + ClCl (chlorine) = CCOc1cc(C(C)(C)Cl)ccc1N(C)c1ccccc1 + Cl (hydrogen chloride)	chlorination of a saturated carbon	-131
CCOc1cc(C(C)C)ccc1N(C)c1ccccc1 + O[N+](=O)[O-] (nitric acid) = CCOc1cc(C(C)C)cc([N+](=O)[O-])c1N(C)c1ccccc1 + O (water)	nitration of the aromatic ring with nitric acid	-117
CCOc1cc(C(C)C)ccc1N(C)c1ccccc1 + ClCl (chlorine) = CCOc1cc(C(C)C)c(Cl)cc1N(C)c1ccccc1 + Cl (hydrogen chloride)	chlorination of the aromatic ring	-120
CC#CC(O)C(=O)C[SiH3] + C (methane) = CC#CC(C)O + O=CC[SiH3]	exchange of groups with methane	40
CC#CC(O)C(=O)C[SiH3] + ClCl (chlorine) = CC#CC(O)C(=O)C([SiH3])Cl + Cl (hydrogen chloride)	chlorination of a saturated carbon	-95
CC#CC(O)C(=O)C[SiH3] + C#N (hydrogen cyanide) = CC#CC(O)C(O)(C#N)C[SiH3]	addition of hydrogen cyanide to the carbonyl group	-45
CC#CC(O)C(=O)C[SiH3] + NO (hydroxylamine) = CC#CC(O)C(C[SiH3])=NO + O (water)	oxime formation	-36
CCOc1nn(C)c(C(F)F)c1F + ClCl (chlorine) = CCOc1nn(C)c(C(F)(F)Cl)c1F + Cl (hydrogen chloride)	chlorination of a saturated carbon	-112
CCOc1nn(C)c(C(F)F)c1F + ClCl (chlorine) = CC(Cl)Oc1nn(C)c(C(F)F)c1F + Cl (hydrogen chloride)	chlorination of a saturated carbon	-132
CC(=O)OC1CCC(CO)C(C(C)=O)C1 + NO (hydroxylamine) = CC(=O)OC1CCC(CO)C(C(C)=NO)C1 + O (water)	oxime formation	-36
CC(=O)OC1CCC(CO)C(C(C)=O)C1 + O (water) = CC(=O)OC1CCC(CO)C(C(C)(O)O)C1	hydration of the carbonyl group	-8
CC(=O)OC1CCC(CO)C(C(C)=O)C1 + CO (methanol) = COC(C)(O)C1CC(OC(C)=O)CCC1CO	addition of methanol to the carbonyl group	-11
CC(=O)OC1CCC(CO)C(C(C)=O)C1 = C=C1CCC(OC(C)=O)CC1C(C)=O + O (water)	loss of water	42
CC(=O)Oc1cccc(C(=O)OCCl)c1 + C (methane) = CC(=O)Oc1cccc(C)c1 + O=COCCl	exchange of groups with methane	48
CC(=O)Oc1cccc(C(=O)OCCl)c1 + ClCl (chlorine) = O=C(CCl)Oc1cccc(C(=O)OCCl)c1 + Cl (hydrogen chloride)	chlorination of a saturated carbon	-93
CC(=O)Oc1cccc(C(=O)OCCl)c1 + ClCl (chlorine) = CC(=O)Oc1ccc(Cl)c(C(=O)OCCl)c1 + Cl (hydrogen chloride)	chlorination of the aromatic ring	-99
CC(=O)Oc1cccc(C(=O)OCCl)c1 + O[N+](=O)[O-] (nitric acid) = CC(=O)Oc1ccc([N+](=O)[O-])c(C(=O)OCCl)c1 + O (water)	nitration of the aromatic ring with nitric acid	-96
CCCOC(=O)C(N)Cc1ccccc1 + C (methane) = CC(N)Cc1ccccc1 + CCCOC=O	exchange of groups with methane	39
CCCOC(=O)C(N)Cc1ccccc1 + ClCl (chlorine) = CCC(Cl)OC(=O)C(N)Cc1ccccc1 + Cl (hydrogen chloride)	chlorination of a saturated carbon	-129
CCCOC(=O)C(N)Cc1ccccc1 + O[N+](=O)[O-] (nitric acid) = CCCOC(=O)C(N)Cc1ccccc1[N+](=O)[O-] + O (water)	nitration of the aromatic ring with nitric acid	-112
CCCOC(=O)C(N)Cc1ccccc1 + ClCl (chlorine) = CCCOC(=O)C(N)Cc1ccc(Cl)cc1 + Cl (hydrogen chloride)	chlorination of the aromatic ring	-121
CP(C)C1CC1c1ccc(Cl)cc1 + O[N+](=O)[O-] (nitric acid) = CP(C)C1CC1c1ccc(Cl)c([N+](=O)[O-])c1 + O (water)	nitration of the aromatic ring with nitric acid	-103
CP(C)C1CC1c1ccc(Cl)cc1 + ClCl (chlorine) = CP(CCl)C1CC1c1ccc(Cl)cc1 + Cl (hydrogen chloride)	chlorination of a saturated carbon	-117
CP(C)C1CC1c1ccc(Cl)cc1 + [H][H] (hydrogen) = CC(Cc1ccc(Cl)cc1)P(C)C	opening of the three-membered ring with hydrogen	-141
CP(C)C1CC1c1ccc(Cl)cc1 + ClCl (chlorine) = CP(C)C1CC1c1ccc(Cl)c(Cl)c1 + Cl (hydrogen chloride)	chlorination of the aromatic ring	-115
CN=C[N+](=O)[O-] + ClCl (chlorine) = O=[N+]([O-])C=NCCl + Cl (hydrogen chloride)	chlorination of a saturated carbon	-105
CN=C[N+](=O)[O-] + 3 [H][H] (hydrogen) = CN=CN + 2 O (water)	reduction of the nitro group with hydrogen	-500
CN=C[N+](=O)[O-] + [H][H] (hydrogen) = CNC[N+](=O)[O-]	hydrogenation of the C=N bond	-124